Weakest bonds, computed (gas phase, 298.15 K, ±2 kJ/mol)

{"molecule": "COOCC(=O)OCS", "weakest_bond": "O-O", "bond_dissociation_enthalpy_kj_per_mol": 170}
{"molecule": "O=[N+]([O-])C=CCOO", "weakest_bond": "O-O", "bond_dissociation_enthalpy_kj_per_mol": 186}
{"molecule": "COOC(=O)CSC", "weakest_bond": "O-O", "bond_dissociation_enthalpy_kj_per_mol": 142}
{"molecule": "COCNC(=O)CN[N+](=O)[O-]", "weakest_bond": "N-N", "bond_dissociation_enthalpy_kj_per_mol": 204}
{"molecule": "COC(=O)CC(=O)OO[N+](=O)[O-]", "weakest_bond": "N-O", "bond_dissociation_enthalpy_kj_per_mol": 116}
{"molecule": "C#CCCOO", "weakest_bond": "O-O", "bond_dissociation_enthalpy_kj_per_mol": 184}
{"molecule": "O=C(OO)c1ccc(S)cc1", "weakest_bond": "O-O", "bond_dissociation_enthalpy_kj_per_mol": 190}